Dissociation curves of ammonia (N) and indole (c1ccc2[nH]ccc2c1), N···H, calculated (isolated molecules, molecules kept rigid in the shapes that they have in contact, zero with the same shapes far apart, from a machine-learned potential, ±0.4 kJ/mol):

distance (Å),interaction energy (kJ/mol)
1.63,-14
1.83,-28
2.03,-31
2.23,-29
2.43,-26
2.73,-20
3.03,-15
3.53,-10
4.03,-6
5.03,-3
6.03,-2
8.03,-1